# Dissociation curves (calculated, isolated molecules, molecules kept rigid in the shapes that they have in contact, zero with the same shapes far apart, machine-learned potential, ±0.004 eV)

## pyridinium, c1cc[nH+]cc1 and neopentane, CC(C)(C)C, H···C

distance (Å): energy (eV)
2.00: -0.213
2.20: -0.317
2.40: -0.342
2.60: -0.328
2.80: -0.298
3.10: -0.246
3.40: -0.196
3.90: -0.132
4.40: -0.089
5.40: -0.044
6.40: -0.024
8.40: -0.009

## glycerol, OCC(O)CO and pyrrole, c1cc[nH]c1, O···H

1.61: -0.158
1.81: -0.323
2.01: -0.359
2.21: -0.340
2.41: -0.299
2.71: -0.234
3.01: -0.177
3.51: -0.112
4.01: -0.072
5.01: -0.033
6.01: -0.017
8.01: -0.006

## CCCCOC and ethane, CC, C···C

3.30: -0.058
3.50: -0.093
3.70: -0.100
3.90: -0.095
4.10: -0.084
4.40: -0.066
4.70: -0.051
5.20: -0.032
5.70: -0.020
6.70: -0.008
7.70: -0.004
9.70: -0.001

## fluoroform, FC(F)F and sulfur dioxide, O=S=O, C···S

3.33: -0.039
3.53: -0.100
3.73: -0.114
3.93: -0.107
4.13: -0.093
4.43: -0.071
4.73: -0.053
5.23: -0.033
5.73: -0.021
6.73: -0.011
7.73: -0.006
9.73: -0.002

## C=C[SiH2]CCF and methyl formate, COC=O, Si···O

3.65: -0.127
3.85: -0.195
4.05: -0.211
4.25: -0.202
4.45: -0.181
4.75: -0.144
5.05: -0.111
5.55: -0.071
6.05: -0.045
7.05: -0.020
8.05: -0.010
10.05: -0.003

## C[C@@H]1C=COC1 and pyrrole, c1cc[nH]c1, O···H

1.59: -0.096
1.79: -0.251
1.99: -0.284
2.19: -0.266
2.39: -0.231
2.69: -0.176
2.99: -0.130
3.49: -0.078
3.99: -0.048
4.99: -0.021
5.99: -0.011
7.99: -0.004